Calculated heats of reaction (gas phase, 298.15 K, ±0.6 kcal/mol)

reaction: type, ΔH (kcal/mol), Gibbs energy of reaction (kcal/mol)
CC(C)c1cc[nH]c1 + chlorine (ClCl) = CC(C)c1c[nH]c(Cl)c1 + hydrogen chloride (Cl): chlorination of the aromatic ring, -27.5, -27.1
N#CC1CCN(CN)C1 + chlorine (ClCl) = N#CC1CCN(C(N)Cl)C1 + hydrogen chloride (Cl): chlorination of a saturated carbon, -37.8, -37.4
CSc1cnc(S)nc1 + chlorine (ClCl) = CSc1cnc(S)nc1Cl + hydrogen chloride (Cl): chlorination of the aromatic ring, -30.3, -29.8
CCc1ccc(C2CC2)s1 + nitric acid (O[N+](=O)[O-]) = CCc1cc([N+](=O)[O-])c(C2CC2)s1 + water (O): nitration of the aromatic ring with nitric acid, -29.9, -28.3
CS(=O)C1=CCCS1(=O)=O + water (O) = CS(=O)C1(O)CCCS1(=O)=O: addition of water to the C=C bond, -13.1, -0.8
Nc1cccc(S(=O)(=O)NCC(F)(F)F)c1 + chlorine (ClCl) = Nc1ccc(Cl)c(S(=O)(=O)NCC(F)(F)F)c1 + hydrogen chloride (Cl): chlorination of the aromatic ring, -27.0, -26.0